Electron affinities of radicals (calculated, gas phase, 298.15 K, from a machine-learned potential, ±0.03 eV)

radical: anion; electron affinity (eV)
- CC[C](NC(=O)c1ccccc1)S(C)(=O)=O: CC[C-](NC(=O)c1ccccc1)S(C)(=O)=O; 1.903
- [CH2]S(=O)(=O)c1ccc(N)c(SC)c1: [CH2-]S(=O)(=O)c1ccc(N)c(SC)c1; 2.278
- [CH2]S(=O)(=O)C(CC)NC(=O)c1ccccc1: [CH2-]S(=O)(=O)C(CC)NC(=O)c1ccccc1; 2.549
- CSc1cc(S(C)(=O)=O)ccc1[NH]: CSc1cc(S(C)(=O)=O)ccc1[NH-]; 2.790
- CCC([N]C(=O)c1ccccc1)S(C)(=O)=O: CCC([N-]C(=O)c1ccccc1)S(C)(=O)=O; 3.654